Relaxed molecules: computed positions (nm); atoms in the order of the SMILES, hydrogens last

CC(=O)NCC#C[C@H]1CO1

Positions:
C1 0.3746 0.0675 0.0726
C2 0.2773 -0.0470 0.0599
O3 0.3116 -0.1636 0.0683
N4 0.1481 -0.0125 0.0364
C5 0.0472 -0.1157 0.0214
C6 -0.0772 -0.0578 -0.0281
C7 -0.1791 -0.0068 -0.0678
C8 -0.3004 0.0533 -0.1175
C9 -0.4281 0.0332 -0.0482
O10 -0.3583 0.1568 -0.0370
H11 0.4369 0.0503 0.1600
H12 0.3257 0.1643 0.0810
H13 0.4390 0.0678 -0.0151
H14 0.1202 0.0837 0.0325
H15 0.0843 -0.1915 -0.0477
H16 0.0298 -0.1661 0.1166
H17 -0.3026 0.0739 -0.2236
H18 -0.4291 -0.0272 0.0416
H19 -0.5199 0.0372 -0.1054

Double bond: C2=O3
Triple bond: C6#C7

c1cc([C@H]2C[C@@H]2C2CCC2)ccn1

Positions:
C1 0.3454 -0.1322 0.1309
C2 0.2086 -0.1140 0.1177
C3 0.1497 -0.1266 -0.0082
C4 0.0050 -0.1074 -0.0314
C5 -0.0955 -0.1454 0.0749
C6 -0.0713 -0.0011 0.0443
C7 -0.1754 0.0791 -0.0271
C8 -0.2762 0.1619 0.0560
C9 -0.2690 0.2709 -0.0531
C10 -0.1341 0.2102 -0.0978
C11 0.2347 -0.1578 -0.1140
C12 0.3705 -0.1744 -0.0904
N13 0.4275 -0.1621 0.0297
H14 0.3920 -0.1224 0.2282
H15 0.1496 -0.0901 0.2051
H16 -0.0262 -0.1229 -0.1339
H17 -0.1886 -0.1886 0.0414
H18 -0.0562 -0.1865 0.1668
H19 -0.0124 0.0543 0.1166
H20 -0.2295 0.0148 -0.0970
H21 -0.3729 0.1174 0.0787
H22 -0.2299 0.1960 0.1486
H23 -0.2698 0.3749 -0.0213
H24 -0.3459 0.2562 -0.1288
H25 -0.1117 0.2062 -0.2041
H26 -0.0507 0.2570 -0.0454
H27 0.1956 -0.1691 -0.2143
H28 0.4372 -0.1986 -0.1722

Aromatic bonds: C1:C2, C1:N13, C2:C3, C3:C11, C11:C12, C12:N13